## Tautomers, computed (gas phase, 298.15 K, from a machine-learned potential, ±0.016 eV)

tautomer A: tautomer B; ΔH (A to B) (eV); ΔG (A to B) (eV); B at equilibrium (%)
C=C(O)N1C=CCC1: CC(=O)N1C=CCC1; -1.007; -1.048; >99
N=C(O)N1C=CCC1: NC(=O)N1C=CCC1; -0.616; -0.625; >99